Geometry and vibrations (computed, isolated molecules, Å, at the energy minimum)

**COC[C@H]1C[C@H]1[N+](=O)[O-], C5H9NO3**

18
COC[C@H]1C[C@H]1[N+](=O)[O-]
C -1.77 -0.16 -2.08
O -1.23 0.43 -0.92
C -0.80 -0.55 0.00
C -0.18 0.16 1.17
C 1.00 -0.43 1.89
C 1.17 0.81 1.07
N 1.92 0.72 -0.19
O 2.08 -0.37 -0.71
O 2.33 1.78 -0.65
H -2.63 -0.79 -1.84
H -2.09 0.65 -2.73
H -1.02 -0.77 -2.59
H -1.65 -1.15 0.35
H -0.08 -1.22 -0.47
H -0.88 0.74 1.76
H 1.07 -0.32 2.96
H 1.42 -1.32 1.46
H 1.33 1.78 1.52

Frequencies (harmonic, cm-1): 40, 68, 94, 157, 211, 261, 289, 357, 407, 476, 532, 669, 750, 837, 845, 884, 959, 974, 1024, 1061, 1080, 1132, 1137, 1167, 1180, 1198, 1229, 1241, 1290, 1353, 1388, 1415, 1452, 1481, 1494, 1501, 1511, 1526, 1607, 2992, 3000, 3056, 3061, 3147, 3157, 3178, 3246, 3257
Zero-point energy: 385.0 kJ/mol
Entropy at 298.15 K (vibrations below 60 cm^-1 counted as 60): 397.5 J/(mol K)
Rotational constants (GHz): 2.317, 1.286, 1.003

**COC[C@H]1C[C@@H]1c1ccc(N)cc1, C11H15NO**

28
COC[C@H]1C[C@@H]1c1ccc(N)cc1
C 2.95 -1.47 0.42
O 2.87 -2.12 -0.83
C 1.59 -2.65 -1.10
C 0.52 -1.61 -1.23
C -0.92 -2.03 -1.13
C -0.30 -1.21 -0.02
C -0.69 0.20 0.21
C -0.68 0.72 1.50
C -1.03 2.04 1.75
C -1.41 2.88 0.71
N -1.71 4.23 0.95
C -1.42 2.37 -0.59
C -1.07 1.05 -0.83
H 2.34 -0.57 0.45
H 2.62 -2.14 1.23
H 3.99 -1.21 0.58
H 1.30 -3.36 -0.31
H 1.70 -3.20 -2.03
H 0.74 -0.80 -1.92
H -1.12 -3.07 -0.93
H -1.64 -1.54 -1.77
H -0.08 -1.76 0.88
H -0.39 0.09 2.33
H -1.00 2.42 2.77
H -2.04 4.41 1.88
H -2.33 4.64 0.27
H -1.71 3.01 -1.41
H -1.09 0.69 -1.85

Frequencies (harmonic, cm-1): 35, 51, 86, 105, 153, 174, 239, 257, 275, 306, 334, 375, 407, 415, 431, 492, 531, 554, 650, 653, 723, 748, 806, 826, 836, 848, 890, 938, 945, 956, 967, 984, 1030, 1034, 1058, 1090, 1116, 1117, 1146, 1150, 1185, 1194, 1201, 1212, 1231, 1250, 1303, 1306, 1326, 1357, 1362, 1396, 1445, 1470, 1478, 1497, 1500, 1509, 1520, 1564, 1632, 1658, 1677, 2965, 2992, 3062, 3088, 3136, 3138, 3149, 3157, 3165, 3165, 3181, 3183, 3228, 3562, 3663
Zero-point energy: 633.1 kJ/mol
Entropy at 298.15 K (vibrations below 60 cm^-1 counted as 60): 464.7 J/(mol K)
Rotational constants (GHz): 1.738, 0.384, 0.353

**COC[C@H]1C[C@@H]1c1ccc(OC)cc1, C12H16O2**

30
COC[C@H]1C[C@@H]1c1ccc(OC)cc1
C 0.78 2.88 -1.91
O 0.65 3.84 -0.88
C -0.50 3.65 -0.09
C -0.49 2.37 0.70
C -1.78 1.85 1.26
C -1.12 1.12 0.12
C -0.49 -0.21 0.31
C 0.12 -0.59 1.51
C 0.70 -1.83 1.66
C 0.70 -2.74 0.60
O 1.29 -3.94 0.85
C 1.30 -4.88 -0.21
C 0.10 -2.39 -0.60
C -0.49 -1.13 -0.73
H 0.97 1.88 -1.51
H -0.13 2.85 -2.53
H 1.62 3.19 -2.52
H -1.41 3.67 -0.72
H -0.54 4.50 0.58
H 0.40 2.21 1.29
H -1.76 1.38 2.23
H -2.68 2.41 1.04
H -1.59 1.25 -0.85
H 0.14 0.10 2.35
H 1.18 -2.12 2.59
H 1.80 -5.76 0.17
H 0.28 -5.14 -0.51
H 1.84 -4.49 -1.08
H 0.08 -3.07 -1.44
H -0.95 -0.86 -1.67

Frequencies (harmonic, cm-1): 30, 49, 77, 89, 116, 145, 173, 231, 246, 261, 283, 315, 376, 382, 421, 436, 449, 512, 543, 571, 647, 713, 736, 806, 821, 827, 842, 891, 935, 945, 958, 973, 984, 1029, 1032, 1059, 1086, 1108, 1116, 1132, 1150, 1183, 1185, 1194, 1198, 1210, 1217, 1232, 1250, 1286, 1306, 1332, 1339, 1364, 1398, 1443, 1458, 1478, 1480, 1497, 1500, 1506, 1508, 1518, 1520, 1560, 1628, 1668, 2966, 2992, 3020, 3062, 3088, 3089, 3137, 3138, 3150, 3156, 3158, 3172, 3174, 3205, 3220, 3230
Zero-point energy: 675.3 kJ/mol
Entropy at 298.15 K (vibrations below 60 cm^-1 counted as 60): 488.2 J/(mol K)
Rotational constants (GHz): 1.608, 0.300, 0.278